# Conformers, calculated (isolated molecules, atoms numbered as in the SMILES, hydrogens last, ±0.1 kcal/mol)

## O=C1[C@H](CF)CC[C@@H]1c1ccc([N+](=O)[O-])cc1

conformer: shape, relative energy (kcal/mol)
1: C2-C3-C4-F5 -62°; C7-C8-C9-C10 -67°; C11-C12-N13-O14 179°, 0.00
2: C2-C3-C4-F5 -66°; C7-C8-C9-C10 -9°; C11-C12-N13-O14 180°, 0.92
3: C2-C3-C4-F5 -66°; C7-C8-C9-C10 -96°; C11-C12-N13-O14 179°, 0.98
4: C2-C3-C4-F5 178°; C7-C8-C9-C10 180°; C11-C12-N13-O14 -179°, 1.33
5: C2-C3-C4-F5 178°; C7-C8-C9-C10 -75°; C11-C12-N13-O14 -1°, 1.39

## O=C1[C@H](CO)CC[C@H]1C(F)(F)F

1: C2-C3-C4-O5 66°; C3-C4-O5-H16 -56°; C7-C8-C9-F10 -54°; hydrogen bond O5-H···O1 2.13 Å, 0.00
2: C2-C3-C4-O5 -65°; C3-C4-O5-H16 163°; C7-C8-C9-F10 -54°, 1.04
3: C2-C3-C4-O5 66°; C3-C4-O5-H16 -46°; C7-C8-C9-F10 179°; hydrogen bond O5-H···O1 2.08 Å, 1.59
4: C2-C3-C4-O5 -63°; C3-C4-O5-H16 172°; C7-C8-C9-F10 59°, 1.62
5: C2-C3-C4-O5 178°; C3-C4-O5-H16 -177°; C7-C8-C9-F10 -54°, 1.78

## O=C1[C@H](CO)CC[C@H]1c1ccncc1

1: C2-C3-C4-O5 65°; C3-C4-O5-H18 -54°; C7-C8-C9-C10 180°; hydrogen bond O5-H···O1 2.10 Å, 0.00
2: C2-C3-C4-O5 -54°; C3-C4-O5-H18 77°; C7-C8-C9-C10 -83°, 0.87
3: C2-C3-C4-O5 -63°; C3-C4-O5-H18 165°; C7-C8-C9-C10 -103°, 1.37
4: C2-C3-C4-O5 177°; C3-C4-O5-H18 -177°; C7-C8-C9-C10 -1°, 1.97
5: C2-C3-C4-O5 178°; C3-C4-O5-H18 -75°; C7-C8-C9-C10 176°, 2.56

## O=C1[C@H](Cc2ccccc2)CC[C@H]1C1CCC1

1: C2-C3-C4-C5 -68°; C3-C4-C5-C6 -97°; C12-C13-C14-C15 -170°, 0.00
2: C2-C3-C4-C5 -71°; C3-C4-C5-C6 83°; C12-C13-C14-C15 179°, 0.51
3: C2-C3-C4-C5 175°; C3-C4-C5-C6 -79°; C12-C13-C14-C15 -66°, 0.59
4: C2-C3-C4-C5 176°; C3-C4-C5-C6 -79°; C12-C13-C14-C15 57°, 0.77
5: C2-C3-C4-C5 -65°; C3-C4-C5-C6 -95°; C12-C13-C14-C15 -70°, 0.77